## Bond dissociation enthalpies, calculated (isolated molecules, 298.15 K, some bonds left out, ±0.4 kcal/mol)

### O=[N+]([O-])CNCO

| bond | radicals formed | bond dissociation enthalpy (kcal/mol) |
| --- | --- | --- |
| O-H | [O]CNC[N+](=O)[O-] + [H] | 106.8 |
| N-H | O=[N+]([O-])C[N]CO + [H] | 102.9 |
| C-H | O=[N+]([O-])CN[CH]O + [H] | 96.6 |
| C-O | [CH2]NC[N+](=O)[O-] + [OH] | 93.8 |
| C-N | [CH2][N+](=O)[O-] + [NH]CO | 88.4 |
| C-N | [NH]C[N+](=O)[O-] + [CH2]O | 87.9 |
| C-H | O=[N+]([O-])[CH]NCO + [H] | 86.3 |
| C-N | O=[N+][O-] + [CH2]NCO | 57.8 |

### Oc1cc(Br)on1

| bond | radicals formed | bond dissociation enthalpy (kcal/mol) |
| --- | --- | --- |
| C-H | Oc1[c]c(Br)on1 + [H] | 123.4 |
| C-O | [OH] + Brc1c[c]no1 | 117.3 |
| O-H | [O]c1cc(Br)on1 + [H] | 93.8 |
| C-Br | Oc1c[c]on1 + [Br] | 84.3 |

### OC=Cc1ccccc1

| bond | radicals formed | bond dissociation enthalpy (kcal/mol) |
| --- | --- | --- |
| C-C | [CH]=CO + [c]1ccccc1 | 117.6 |
| C-H | OC=Cc1cc[c]cc1 + [H] | 113.0 |
| C-H | OC=Cc1[c]cccc1 + [H] | 113.0 |
| C-H | OC=Cc1c[c]ccc1 + [H] | 112.5 |
| C-H | O[C]=Cc1ccccc1 + [H] | 109.8 |
| C-O | [OH] + [CH]=Cc1ccccc1 | 109.3 |
| C-H | OC=[C]c1ccccc1 + [H] | 106.4 |
| O-H | [O]C=Cc1ccccc1 + [H] | 77.2 |

### OB(O)c1cocc1F

| bond | radicals formed | bond dissociation enthalpy (kcal/mol) |
| --- | --- | --- |
| B-O | [OH] + O[B]c1cocc1F | 151.0 |
| C-B | O[B]O + Fc1[c]coc1 | 131.0 |
| C-F | OB(O)c1[c]coc1 + [F] | 128.2 |
| C-H | OB(O)c1co[c]c1F + [H] | 122.1 |
| C-H | OB(O)c1[c]occ1F + [H] | 119.9 |
| O-H | [O]B(O)c1cocc1F + [H] | 117.9 |

### COC(=O)CC=C=O

| bond | radicals formed | bond dissociation enthalpy (kcal/mol) |
| --- | --- | --- |
| C-H | COC(=O)C[C]=C=O + [H] | 103.0 |
| C-O | C[O] + O=[C]CC=C=O | 99.9 |
| C-H | [CH2]OC(=O)CC=C=O + [H] | 99.6 |
| C-O | [CH3] + [O]C(=O)CC=C=O | 87.7 |
| C-C | [CH2]C(=O)OC + [CH]=C=O | 87.3 |
| C-C | CO[C]=O + [CH2]C=C=O | 81.2 |
| C-H | COC(=O)[CH]C=C=O + [H] | 80.8 |

### CCC(C)=[N+]=[N-]

| bond | radicals formed | bond dissociation enthalpy (kcal/mol) |
| --- | --- | --- |
| C-H | [CH2]CC(C)=[N+]=[N-] + [H] | 101.7 |
| C-C | CC[C]=[N+]=[N-] + [CH3] | 84.8 |
| C-H | [CH2]C(CC)=[N+]=[N-] + [H] | 72.2 |
| C-H | C[CH]C(C)=[N+]=[N-] + [H] | 70.3 |
| C-C | [CH3] + [CH2]C(C)=[N+]=[N-] | 60.1 |

### CC(O)[N+](=O)[O-]

| bond | radicals formed | bond dissociation enthalpy (kcal/mol) |
| --- | --- | --- |
| O-H | CC([O])[N+](=O)[O-] + [H] | 108.8 |
| C-H | [CH2]C(O)[N+](=O)[O-] + [H] | 103.7 |
| C-O | C[CH][N+](=O)[O-] + [OH] | 94.9 |
| C-H | C[C](O)[N+](=O)[O-] + [H] | 84.4 |
| C-C | [CH3] + O=[N+]([O-])[CH]O | 80.7 |
| C-N | C[CH]O + O=[N+][O-] | 61.6 |

### CC(C)(C)n1cccn1

| bond | radicals formed | bond dissociation enthalpy (kcal/mol) |
| --- | --- | --- |
| C-H | CC(C)(C)n1c[c]cn1 + [H] | 120.3 |
| C-H | CC(C)(C)n1[c]ccn1 + [H] | 118.4 |
| C-H | CC(C)(C)n1cc[c]n1 + [H] | 117.0 |
| C-H | [CH2]C(C)(C)n1cccn1 + [H] | 103.0 |
| C-N | C[C](C)C + C1=C[N]N=C1 | 95.6 |
| C-C | [CH3] + C[C](C)n1cccn1 | 82.9 |